Bonds broken and formed, computed (isolated molecules, 298.15 K, bond dissociation enthalpies in kcal/mol, ±0.5 kcal/mol)

Nc1ccc(C(=O)O)s1 + hydrogen bromide (Br) -> NBr + 2-carboxythiophene (O=C(O)c1cccs1); broken N-C in Nc1ccc(C(=O)O)s1 106.4, Br-H in hydrogen bromide (Br) 87.2; formed N-Br in NBr 52.1, C-H in 2-carboxythiophene (O=C(O)c1cccs1) 117.5; ΔH 193.6 - 169.6 = 24.0 kcal/mol